Tautomers (calculated, isolated molecules, 298.15 K, ±1.7 kJ/mol):

| tautomer A | tautomer B | ΔH (A to B) (kJ/mol) | ΔG (A to B) (kJ/mol) | B at equilibrium (%) |
| --- | --- | --- | --- | --- |
| COC(=O)CCCCN | COC(O)=CCCCN | 86.5 | 92.2 | <1 |